Deprotonation enthalpies of COc1ccc(B(O)O)cc1, computed (gas phase, 298.15 K, ±0.5 kcal/mol):

ion formed	atom	deprotonation enthalpy (kcal/mol)
COc1ccc(B([O-])O)cc1	O	353.7